Enthalpies of isomers (calculated, isolated molecules, 298.15 K)

C9H10N2O3Si (±0.7 kcal/mol):

| isomer | ΔH relative to the lowest isomer listed (kcal/mol) |
| --- | --- |
| N#CCCO[SiH2]c1ccc([N+](=O)[O-])cc1 | 0.0 |
| O=C1N[C@H]([SiH3])[C@@H]1c1ccc([N+](=O)[O-])cc1 | 29.9 |
| O=C(Cc1ccc([N+](=O)[O-])cc1)/N=C\[SiH3] | 34.8 |

C8H12N2O2 (±0.5 kcal/mol):

| isomer | ΔH relative to the lowest isomer listed (kcal/mol) |
| --- | --- |
| C#CCCN(C)C(=O)CC(N)=O | 0.0 |
| C#CCC(=O)N(C)CNC(C)=O | 3.3 |
| C#CCN(C)C(=O)CNC(C)=O | 6.3 |

C15H23F3N2O3 (±0.3 kcal/mol):

| isomer | ΔH relative to the lowest isomer listed (kcal/mol) |
| --- | --- |
| CO[C@]12NCCC[C@H]1[C@H](OC(F)(F)F)[C@H](C(=O)C1CCCC1)N2 | 0.0 |
| CO[C@]12NCCC[C@H]1[C@H](OC(F)(F)F)[C@@H](C(=O)C1CCCC1)N2 | 0.4 |
| CO[C@]12NCCC[C@H]1[C@@H](OC(F)(F)F)[C@H](C(=O)C1CCCC1)N2 | 2.4 |
| CO[C@]12NCCC[C@H]1[C@@H](OC(F)(F)F)[C@@H](C(=O)C1CCCC1)N2 | 2.7 |

C5H3N3 (±0.4 kcal/mol):

| isomer | ΔH relative to the lowest isomer listed (kcal/mol) |
| --- | --- |
| N#Cc1cnccn1 | 0.0 |
| N#Cc1cccnn1 | 18.1 |
| C#Cc1cncnn1 | 54.3 |

C10H7F4NO2 (±0.3 kcal/mol):

| isomer | ΔH relative to the lowest isomer listed (kcal/mol) |
| --- | --- |
| O=C(Cc1ccc(F)cc1)O/N=C/C(F)(F)F | 0.0 |
| O=C(Cc1ccc(F)cc1)O/N=C\C(F)(F)F | 1.8 |

C5H4N2 (±0.17 kcal/mol):

| isomer | ΔH relative to the lowest isomer listed (kcal/mol) |
| --- | --- |
| C/C(C#N)=C\C#N | 0.0 |
| C/C(C#N)=C/C#N | 1.5 |